## Bonds broken and formed, computed (isolated molecules, 298.15 K, bond dissociation enthalpies in kcal/mol, from a machine-learned potential, ±0.5 kcal/mol)

CCCOC(=N)CCN + bromine, BrBr -> CCCOC(=N)CBr + NCBr
Broken: C-C in CCCOC(=N)CCN 77.0, Br-Br in bromine, BrBr 46.0
Formed: C-Br in CCCOC(=N)CBr 63.2, C-Br in NCBr 68.1
ΔH = 123.0 - 131.3 = -8.3 kcal/mol

CCCOC(C)=N + bromine, BrBr -> CC(=N)OCCCBr + hydrogen bromide, Br
Broken: C-H in CCCOC(C)=N 101.8, Br-Br in bromine, BrBr 46.0
Formed: C-Br in CC(=N)OCCCBr 71.8, H-Br in hydrogen bromide, Br 87.2
ΔH = 147.8 - 159.0 = -11.2 kcal/mol

CCOC(=N)CC(C)C + water, O -> CCOO + CC(C)CC=N
Broken: O-C in CCOC(=N)CC(C)C 98.3, O-H in water, O 118.6
Formed: O-O in CCOO 44.1, C-H in CC(C)CC=N 95.2
ΔH = 216.9 - 139.3 = 77.6 kcal/mol

CCOC(=N)CN + chloromethane, CCl -> methylamine, CN + CCOC(=N)CCl
Broken: N-C in CCOC(=N)CN 78.3, C-Cl in chloromethane, CCl 83.6
Formed: N-C in methylamine, CN 84.2, C-Cl in CCOC(=N)CCl 77.1
ΔH = 161.9 - 161.3 = 0.6 kcal/mol

CCOC(C)=N + hydrogen fluoride, F -> CC(=N)OCCF + hydrogen, [H][H]
Broken: C-H in CCOC(C)=N 102.5, F-H in hydrogen fluoride, F 136.3
Formed: C-F in CC(=N)OCCF 112.6, H-H in hydrogen, [H][H] 104.1
ΔH = 238.8 - 216.7 = 22.1 kcal/mol